## Computed tautomers (gas phase, 298.15 K, from a machine-learned potential, ±0.4 kcal/mol)

| tautomer A | tautomer B | ΔH (A to B) (kcal/mol) | ΔG (A to B) (kcal/mol) |
| --- | --- | --- | --- |
| CCOC(O)=C(N)F | CCOC(=O)C(N)F | -29.6 | -29.3 |
| CCOC(O)C(=N)F | CCOC(=O)C(N)F | -17.6 | -17.5 |
| CS(=O)C=CCC=O | CS(=O)C=CC=CO | 2.3 | 2.6 |
| C=C(O)N1CCC(C)C1 | CC(=O)N1CCC(C)C1 | -24.5 | -24.8 |
| CN(C)C1=NOC(=O)C1 | CN(C)c1cc(O)on1 | 8.0 | 8.0 |
| CN(C)c1cc(=O)o[nH]1 | CN(C)c1cc(O)on1 | 2.1 | 2.1 |
| N#CCNC=[N+]([O-])O | N#CCNC[N+](=O)[O-] | -11.6 | -11.0 |
| OC(O)=CCC1CC1 | O=C(O)CCC1CC1 | -25.9 | -26.0 |